# Proton affinities of NC(=O)CC=NCS (computed, isolated molecules, 298.15 K, machine-learned potential, ±0.5 kcal/mol)

ion formed: atom, proton affinity (kcal/mol)
NC(=O)CC=[NH+]CS: N, 228.5